Distorted molecules: calculated positions (Å) and forces (meV/Å, ±9); atoms in the order of the SMILES, hydrogens last

COc1ccc([C@H](O)/C=C\C(=O)P(C)C)cc1

Energy above the relaxed shape: 761 meV

atom	x (Å)	y (Å)	z (Å)	Fx (meV/Å)	Fy (meV/Å)	Fz (meV/Å)
C1	-0.120	5.919	-2.159	433	2759	1055
O2	-1.027	5.024	-1.645	-371	-851	401
C3	-0.486	3.840	-1.282	-1616	-2015	1057
C4	-1.395	2.839	-0.757	-1782	3125	-504
C5	-0.996	1.622	-0.318	102	-79	-492
C6	0.347	1.284	-0.437	182	-1817	906
C7	0.766	-0.138	0.051	1392	1632	-3525
O8	2.207	-0.223	-0.076	-879	-676	515
C9	0.089	-1.203	-0.807	155	4203	-1235
C10	0.056	-2.449	-0.510	-853	-4302	8
C11	0.624	-3.045	0.718	1784	451	918
O12	1.597	-2.546	1.341	-1738	-677	-1106
P13	-0.022	-4.698	1.217	337	118	425
C14	0.507	-4.670	2.982	1067	-962	-171
C15	-1.788	-4.281	1.379	-876	54	-213
C16	1.221	2.208	-0.938	2336	-739	156
C17	0.829	3.481	-1.346	1267	977	-730
H18	0.659	6.257	-1.429	-495	-588	-282
H19	0.371	5.589	-3.028	569	-671	-1212
H20	-0.671	6.837	-2.389	-32	-315	-119
H21	-2.476	3.175	-0.659	1448	-572	-220
H22	-1.743	0.926	0.012	-90	-263	312
H23	0.486	-0.255	1.031	-619	-274	2495
H24	2.417	-1.048	0.410	-50	504	-306
H25	-0.366	-0.833	-1.750	323	-366	705
H26	-0.473	-3.161	-1.202	616	669	850
H27	0.115	-5.579	3.466	3	362	-121
H28	1.627	-4.754	3.037	-1060	210	-143
H29	0.191	-3.788	3.517	-120	255	76
H30	-2.248	-4.109	0.389	276	-76	459
H31	-1.965	-3.405	2.007	86	-31	-95
H32	-2.322	-5.123	1.838	199	106	-143
H33	2.314	1.910	-0.965	-1483	507	-86
H34	1.585	4.188	-1.737	-512	-663	362

C=C/C=C/[C@H]1C[C@@H]1P(C)C

Energy above the relaxed shape: 371 meV

atom	x (Å)	y (Å)	z (Å)	Fx (meV/Å)	Fy (meV/Å)	Fz (meV/Å)
C1	1.634	-4.248	1.641	25	-2	-27
C2	1.358	-3.447	0.604	-17	5	40
C3	0.338	-2.413	0.632	25	-41	40
C4	0.072	-1.615	-0.410	-60	11	-38
C5	-0.928	-0.527	-0.434	67	120	-105
C6	-1.490	0.064	0.817	49	156	12
C7	-0.507	0.869	0.000	-1273	1077	-1099
P8	-1.162	2.434	-1.047	1106	-2953	1903
C9	0.300	2.467	-2.126	79	605	-435
C10	-0.673	3.636	0.223	-19	730	-163
H11	1.096	-4.157	2.575	-9	0	7
H12	2.400	-5.006	1.578	-12	7	4
H13	1.914	-3.558	-0.320	9	-1	-13
H14	-0.228	-2.308	1.552	7	5	-8
H15	0.640	-1.756	-1.326	1	-2	7
H16	-1.599	-0.543	-1.286	21	-30	9
H17	-1.143	-0.315	1.766	-22	-36	23
H18	-2.525	0.374	0.797	-8	-26	28
H19	0.496	0.929	0.409	-13	241	-119
H20	1.262	2.475	-1.611	-157	-16	123
H21	0.194	3.395	-2.687	321	44	-280
H22	0.283	1.642	-2.836	-107	-11	37
H23	-0.836	4.603	-0.251	94	326	267
H24	0.367	3.573	0.548	-40	-139	-126
H25	-1.320	3.574	1.096	-70	-69	-86

C=C[C@H](CC(C)=O)N/C=C/OC(C)=O

Energy above the relaxed shape: 365 meV

atom	x (Å)	y (Å)	z (Å)	Fx (meV/Å)	Fy (meV/Å)	Fz (meV/Å)
C1	2.064	-1.536	-0.573	2127	-1256	2049
C2	1.011	-1.032	-1.128	-1414	1315	-2204
C3	-0.328	-0.915	-0.512	-1033	1071	331
C4	-1.226	-2.031	-1.014	497	545	-808
C5	-2.578	-2.159	-0.414	-432	-632	442
C6	-3.307	-3.457	-0.655	-779	1209	-1300
O7	-3.084	-1.302	0.268	-167	726	306
N8	-0.964	0.407	-0.824	-1102	-2122	141
C9	-0.470	1.509	-0.174	735	673	-320
C10	0.703	1.632	0.431	770	-1071	725
O11	1.068	2.879	0.879	246	880	567
C12	2.228	2.998	1.589	-142	2	-1118
C13	2.486	4.416	1.976	-126	782	-1094
O14	2.984	2.087	1.769	132	-408	333
H15	3.006	-1.653	-1.088	-23	118	-157
H16	2.096	-1.860	0.492	-268	223	-869
H17	1.050	-0.644	-2.168	40	-397	647
H18	-0.250	-1.027	0.562	152	10	538
H19	-0.689	-2.950	-0.895	212	-713	100
H20	-1.343	-1.907	-2.094	-126	-57	-140
H21	-2.876	-4.231	-0.100	911	-1229	736
H22	-4.342	-3.358	-0.320	152	70	-297
H23	-3.234	-3.691	-1.733	-210	-140	511
H24	-1.969	0.305	-0.591	867	133	-340
H25	-1.010	2.405	-0.373	-522	548	100
H26	1.406	0.833	0.677	-360	404	-241
H27	2.480	5.086	1.069	-97	-825	820
H28	1.688	4.761	2.619	-28	165	273
H29	3.462	4.490	2.432	-12	-26	268

CC(=O)N/C=C\C=C/N(C)C

Energy above the relaxed shape: 368 meV

atom	x (Å)	y (Å)	z (Å)	Fx (meV/Å)	Fy (meV/Å)	Fz (meV/Å)
C1	0.438	3.081	0.158	-1482	-196	-2193
C2	-0.186	2.274	1.249	397	437	787
O3	-0.709	2.812	2.208	-235	-86	-111
N4	-0.046	0.920	1.137	-901	1268	1521
C5	-0.642	0.062	2.026	-1142	146	1416
C6	-0.478	-1.277	2.021	-258	-229	-63
C7	0.355	-2.070	1.117	-48	190	157
C8	0.704	-1.877	-0.172	99	-234	542
N9	0.218	-0.866	-1.016	1935	-45	-453
C10	-1.178	-0.843	-1.197	-1602	212	328
C11	0.896	-0.881	-2.307	1764	168	109
H12	1.050	2.506	-0.548	-57	2	333
H13	-0.392	3.536	-0.472	843	-545	802
H14	0.987	3.901	0.532	610	719	636
H15	0.366	0.591	0.325	901	-1117	-1832
H16	-1.294	0.581	2.808	1106	-802	-1287
H17	-0.992	-1.847	2.798	188	302	-169
H18	0.777	-2.952	1.571	94	-158	28
H19	1.457	-2.556	-0.584	-289	271	-85
H20	-1.524	-1.731	-1.699	-290	-500	-463
H21	-1.706	-0.793	-0.257	-5	-28	404
H22	-1.487	0.033	-1.749	79	197	-327
H23	2.034	-0.827	-2.143	-1719	-183	-251
H24	0.660	-1.787	-2.903	66	398	230
H25	0.618	0.018	-2.860	-54	-186	-63

CC#C/C(C)=C/CC#N

Energy above the relaxed shape: 5899 meV

atom	x (Å)	y (Å)	z (Å)	Fx (meV/Å)	Fy (meV/Å)	Fz (meV/Å)
C1	-1.491	-3.470	0.554	-11821	9063	-6603
C2	-1.117	-2.136	0.313	3577	4837	-688
C3	-0.553	-1.029	0.159	-1374	-1109	-481
C4	-0.133	0.358	-0.176	3586	-1109	4480
C5	-0.945	1.125	-1.048	5109	2157	-6570
C6	1.006	0.827	0.564	-4993	-5828	-621
C7	1.555	2.083	0.593	2875	146	-12585
C8	3.040	1.992	-0.052	-20579	2019	11480
N9	3.933	1.903	-0.567	18361	-1804	-10381
H10	-0.953	-3.986	0.985	9676	-9278	6825
H11	-2.028	-3.753	-0.330	558	-1296	-707
H12	-2.384	-3.295	1.150	-226	-511	846
H13	-0.538	2.209	-1.371	-276	-2209	1221
H14	-1.851	1.344	-0.781	-5391	458	1614
H15	-0.886	0.654	-2.115	-728	440	1807
H16	1.381	0.033	1.227	173	590	-281
H17	1.071	2.859	-0.239	799	-2138	1818
H18	1.634	2.662	1.287	673	5573	8825

COc1ccc([C@H]2CC[C@@H](OC)C2=O)cc1

Energy above the relaxed shape: 2870 meV

atom	x (Å)	y (Å)	z (Å)	Fx (meV/Å)	Fy (meV/Å)	Fz (meV/Å)
C1	4.529	2.798	-0.105	752	256	3438
O2	3.228	2.809	-0.507	-155	2443	-1837
C3	2.385	1.908	-0.128	-2259	-3394	931
C4	1.055	1.949	-0.598	-1196	110	-541
C5	0.114	0.951	-0.247	4898	239	1414
C6	0.561	-0.134	0.620	-7558	2188	-3771
C7	-0.461	-1.147	0.917	-714	-382	2612
C8	-1.824	-0.664	1.591	2205	1162	2857
C9	-2.854	-1.692	1.261	-3437	4663	-2870
C10	-2.489	-1.968	-0.155	-1687	557	-4109
O11	-2.887	-0.753	-1.025	-808	299	3336
C12	-2.844	-0.828	-2.409	4842	-5525	1739
C13	-0.975	-1.900	-0.235	-428	-1606	-982
O14	-0.332	-2.446	-1.100	173	194	-210
C15	1.758	-0.138	1.030	4510	-84	1469
C16	2.674	0.787	0.655	4666	2455	589
H17	5.048	1.921	-0.431	340	-693	80
H18	5.031	3.654	-0.480	152	767	-667
H19	4.562	2.943	1.060	214	-695	-1899
H20	0.768	2.765	-1.295	159	-611	636
H21	-0.827	1.014	-0.620	-2658	-35	-955
H22	0.010	-1.904	1.603	-483	359	-543
H23	-1.715	-0.535	2.718	145	-312	-1265
H24	-2.015	0.371	1.267	-434	-674	-357
H25	-2.807	-2.603	1.683	197	-2765	2381
H26	-3.977	-1.185	1.326	2768	-1654	-84
H27	-2.990	-2.838	-0.691	894	749	901
H28	-3.273	-1.772	-2.714	-919	-4	-593
H29	-1.732	-1.061	-2.587	-1218	799	-834
H30	-3.148	-0.002	-2.879	-1390	3106	-1392
H31	2.091	-0.860	1.681	679	-1796	1366
H32	3.762	0.732	1.087	-2250	-117	-840